Vibrations, calculated (gas phase, harmonic):

CSC=C=Cc1ccc(C)cc1, C11H12S:

Vibrational wavenumbers, cm⁻¹: 18, 35, 40, 60, 103, 158, 190, 225, 266, 288, 343, 365, 402, 416, 505, 521, 602, 650, 710, 720, 756, 762, 778, 836, 847, 852, 894, 964, 978, 988, 993, 1008, 1039, 1064, 1094, 1132, 1199, 1226, 1240, 1259, 1315, 1338, 1358, 1406, 1417, 1455, 1468, 1484, 1494, 1504, 1553, 1621, 1661, 1989, 3039, 3047, 3104, 3128, 3130, 3136, 3154, 3163, 3166, 3168, 3183, 3185
Zero-point energy: 510 kJ/mol
Entropy at 298.15 K (vibrations below 60 cm^-1 counted as 60): 474.6 J/(mol K)
Rotational constants (GHz): 2.152, 0.326, 0.310

C[Si](C)(C)C=C=CBr, C6H11BrSi:

Vibrational wavenumbers, cm⁻¹: 23, 45, 123, 129, 146, 162, 168, 186, 198, 220, 250, 292, 428, 476, 614, 642, 679, 684, 697, 706, 714, 771, 785, 850, 866, 869, 879, 1087, 1190, 1289, 1290, 1297, 1302, 1456, 1458, 1460, 1468, 1470, 1477, 1991, 3029, 3029, 3031, 3110, 3112, 3114, 3115, 3117, 3118, 3118, 3228
Zero-point energy: 389 kJ/mol
Entropy at 298.15 K (vibrations below 60 cm^-1 counted as 60): 461.1 J/(mol K)
Rotational constants (GHz): 2.597, 0.411, 0.401

C[Si](C)(C)C=C=CC(F)F, C7H12F2Si:

Vibrational wavenumbers, cm⁻¹: 20, 37, 55, 109, 133, 146, 162, 168, 181, 197, 218, 250, 271, 396, 431, 486, 512, 608, 619, 678, 695, 697, 713, 715, 778, 786, 865, 869, 875, 879, 1062, 1079, 1100, 1152, 1209, 1290, 1292, 1299, 1329, 1375, 1456, 1458, 1460, 1465, 1468, 1470, 1476, 2005, 3029, 3030, 3032, 3111, 3112, 3113, 3114, 3117, 3118, 3120, 3123, 3183
Zero-point energy: 450 kJ/mol
Entropy at 298.15 K (vibrations below 60 cm^-1 counted as 60): 486.9 J/(mol K)
Rotational constants (GHz): 2.228, 0.445, 0.430

C[Si](C)(C)C=C=CCO, C7H14OSi:

Vibrational wavenumbers, cm⁻¹: 26, 41, 88, 122, 152, 162, 170, 172, 189, 203, 221, 257, 278, 337, 407, 485, 563, 616, 679, 684, 696, 709, 714, 778, 783, 866, 867, 877, 881, 917, 1052, 1067, 1118, 1202, 1222, 1286, 1289, 1295, 1344, 1404, 1432, 1456, 1460, 1461, 1468, 1470, 1478, 1515, 1994, 3026, 3028, 3029, 3035, 3106, 3109, 3110, 3112, 3115, 3116, 3117, 3118, 3162, 3826
Zero-point energy: 502 kJ/mol
Entropy at 298.15 K (vibrations below 60 cm^-1 counted as 60): 474.4 J/(mol K)
Rotational constants (GHz): 2.371, 0.623, 0.597

C[Si](C)(C)C=C=Cc1ccco1, C10H14OSi:

Vibrational wavenumbers, cm⁻¹: 19, 35, 46, 100, 112, 148, 164, 169, 177, 189, 217, 241, 246, 320, 344, 443, 515, 605, 614, 635, 678, 694, 702, 714, 721, 743, 759, 776, 784, 810, 865, 868, 873, 878, 879, 899, 943, 1030, 1070, 1104, 1184, 1205, 1232, 1287, 1289, 1290, 1296, 1376, 1426, 1456, 1458, 1460, 1467, 1470, 1477, 1548, 1631, 1987, 3027, 3028, 3030, 3107, 3108, 3110, 3113, 3115, 3116, 3117, 3174, 3259, 3270, 3293
Zero-point energy: 548 kJ/mol
Entropy at 298.15 K (vibrations below 60 cm^-1 counted as 60): 503.8 J/(mol K)
Rotational constants (GHz): 1.878, 0.362, 0.343